**Calculated conformers of CCCCO[C@]12CNC[C@H]1[C@@H]([N+](=O)[O-])[C@H](OC)C2 (isolated molecules, atoms numbered as in the SMILES, hydrogens last, machine-learned potential, ±0.1 kcal/mol)**

{"conformer": "1", "shape": "C1-C2-C3-C4 178°; C2-C3-C4-O5 62°; C3-C4-O5-C6 -177°; C4-O5-C6-C7 -64°; C10-C11-N12-O13 98°", "energy_above_the_lowest_kcal_per_mol": 0.00}
{"conformer": "2", "shape": "C1-C2-C3-C4 179°; C2-C3-C4-O5 179°; C3-C4-O5-C6 178°; C4-O5-C6-C7 -65°; C10-C11-N12-O13 -77°", "energy_above_the_lowest_kcal_per_mol": 0.31}
{"conformer": "3", "shape": "C1-C2-C3-C4 63°; C2-C3-C4-O5 61°; C3-C4-O5-C6 -173°; C4-O5-C6-C7 -73°; C10-C11-N12-O13 101°", "energy_above_the_lowest_kcal_per_mol": 0.52}
{"conformer": "4", "shape": "C1-C2-C3-C4 178°; C2-C3-C4-O5 177°; C3-C4-O5-C6 176°; C4-O5-C6-C7 -66°; C10-C11-N12-O13 92°", "energy_above_the_lowest_kcal_per_mol": 0.56}